Bond dissociation enthalpies, calculated (gas phase, 298.15 K, some bonds left out, ±0.02 eV)

C=C(C)CO[N+](=O)[O-]:

bond	radicals formed	bond dissociation enthalpy (eV)
N-O	C=C(C)C[O] + O=[N+][O-]	1.788
C-O	[CH2]C(=C)C + [O][N+](=O)[O-]	3.003
C-H	C=C(C)[CH]O[N+](=O)[O-] + [H]	3.755
C-H	[CH2]C(=C)CO[N+](=O)[O-] + [H]	3.855
C-C	C=[C]C + [CH2]O[N+](=O)[O-]	4.265
C-C	C=[C]CO[N+](=O)[O-] + [CH3]	4.404
C-H	[CH]=C(C)CO[N+](=O)[O-] + [H]	4.885

CC(=O)CCO[N+](=O)[O-]:

bond	radicals formed	bond dissociation enthalpy (eV)
N-O	CC(=O)CC[O] + O=[N+][O-]	1.802
C-O	[CH2]CC(C)=O + [O][N+](=O)[O-]	3.586
C-C	C[C]=O + [CH2]CO[N+](=O)[O-]	3.643
C-C	[CH2]C(C)=O + [CH2]O[N+](=O)[O-]	3.661
C-C	[CH3] + O=[C]CCO[N+](=O)[O-]	3.726
C-H	CC(=O)[CH]CO[N+](=O)[O-] + [H]	4.082
C-H	[CH2]C(=O)CCO[N+](=O)[O-] + [H]	4.182

CC(=O)NCO[N+](=O)[O-]:

bond	radicals formed	bond dissociation enthalpy (eV)
N-O	CC(=O)NC[O] + O=[N+][O-]	1.801
C-O	[CH2]NC(C)=O + [O][N+](=O)[O-]	3.443
C-C	[CH3] + O=[C]NCO[N+](=O)[O-]	3.904
C-N	C[C]=O + [NH]CO[N+](=O)[O-]	4.251
C-H	[CH2]C(=O)NCO[N+](=O)[O-] + [H]	4.269
C-N	CC([NH])=O + [CH2]O[N+](=O)[O-]	4.285
N-H	CC(=O)[N]CO[N+](=O)[O-] + [H]	4.796